Vibrations, calculated (gas phase, harmonic)

CO[C@@H]1C[C@@H](B(O)O)C[C@H](C(N)=O)C1, C8H16BNO4:

Vibrational wavenumbers, cm⁻¹: 23, 36, 63, 67, 84, 120, 147, 202, 232, 258, 260, 276, 291, 346, 349, 409, 439, 474, 503, 518, 525, 543, 574, 625, 641, 684, 747, 768, 856, 878, 908, 934, 963, 973, 1011, 1026, 1040, 1064, 1090, 1106, 1115, 1143, 1152, 1180, 1184, 1212, 1228, 1242, 1264, 1279, 1302, 1316, 1343, 1356, 1374, 1396, 1404, 1408, 1422, 1442, 1479, 1493, 1495, 1503, 1514, 1520, 1628, 1767, 2933, 2991, 2995, 3022, 3031, 3040, 3054, 3058, 3067, 3092, 3110, 3137, 3602, 3741, 3844, 3890
Zero-point energy: 6.932 eV
Entropy at 298.15 K (vibrations below 60 cm^-1 counted as 60): 513.2 J/(mol K)
Rotational constants (GHz): 0.789, 0.534, 0.360

CO[C@@H]1C[C@H](B(O)O)C[C@@H](C(N)=O)C1, C8H16BNO4:

Vibrational wavenumbers, cm⁻¹: 22, 31, 57, 66, 92, 123, 133, 193, 207, 246, 269, 305, 308, 335, 391, 417, 453, 458, 504, 511, 540, 547, 565, 593, 633, 656, 741, 791, 832, 882, 891, 918, 953, 982, 1017, 1028, 1037, 1065, 1089, 1116, 1126, 1138, 1161, 1173, 1184, 1208, 1228, 1257, 1266, 1301, 1309, 1315, 1351, 1358, 1369, 1393, 1405, 1414, 1417, 1431, 1478, 1483, 1497, 1502, 1510, 1519, 1627, 1752, 2972, 3004, 3007, 3011, 3023, 3032, 3045, 3059, 3068, 3083, 3119, 3136, 3613, 3752, 3853, 3876
Zero-point energy: 6.932 eV
Entropy at 298.15 K (vibrations below 60 cm^-1 counted as 60): 513.6 J/(mol K)
Rotational constants (GHz): 0.798, 0.526, 0.351

C1CC[C@@H]2SC[C@H]3NCCC[C@@H]3[C@H]2C1, C12H21NS:

Vibrational wavenumbers, cm⁻¹: 70, 76, 147, 165, 203, 222, 284, 306, 321, 341, 343, 360, 391, 415, 444, 473, 491, 511, 535, 607, 764, 781, 796, 824, 827, 860, 879, 891, 895, 918, 937, 968, 974, 998, 1002, 1058, 1070, 1073, 1086, 1104, 1114, 1119, 1125, 1154, 1164, 1169, 1181, 1203, 1232, 1238, 1247, 1251, 1281, 1295, 1297, 1306, 1322, 1334, 1353, 1361, 1367, 1375, 1376, 1378, 1386, 1389, 1391, 1404, 1420, 1470, 1484, 1488, 1491, 1494, 1495, 1496, 1507, 1512, 2923, 2936, 2987, 2992, 3001, 3007, 3013, 3020, 3022, 3026, 3038, 3039, 3075, 3077, 3082, 3082, 3085, 3089, 3093, 3104, 3515
Zero-point energy: 8.696 eV
Entropy at 298.15 K (vibrations below 60 cm^-1 counted as 60): 454.1 J/(mol K)
Rotational constants (GHz): 1.018, 0.464, 0.333

C1CC[C@@H]2SC[C@H]3NCCC[C@H]3[C@H]2C1, C12H21NS:

Vibrational wavenumbers, cm⁻¹: 84, 93, 121, 166, 202, 209, 257, 296, 308, 332, 349, 360, 365, 415, 452, 485, 494, 514, 594, 660, 725, 759, 779, 794, 827, 860, 875, 881, 893, 904, 916, 954, 977, 980, 1015, 1022, 1058, 1066, 1080, 1084, 1103, 1118, 1136, 1149, 1164, 1176, 1186, 1214, 1226, 1236, 1243, 1253, 1271, 1286, 1300, 1307, 1330, 1334, 1342, 1362, 1367, 1375, 1376, 1379, 1387, 1391, 1395, 1412, 1418, 1469, 1486, 1488, 1491, 1492, 1495, 1507, 1510, 1529, 2953, 2990, 3007, 3016, 3019, 3020, 3023, 3028, 3032, 3042, 3049, 3057, 3064, 3075, 3076, 3077, 3081, 3083, 3102, 3118, 3564
Zero-point energy: 8.703 eV
Entropy at 298.15 K (vibrations below 60 cm^-1 counted as 60): 453.6 J/(mol K)
Rotational constants (GHz): 1.068, 0.465, 0.365